**Molecules in contact, computed (gas phase, best geometry found, against the relaxed molecules far apart, from a machine-learned potential, ±0.1 kcal/mol)**

pair                                       energy gained on contact (kcal/mol)
C=CCOC#N with pyridine, c1ccncc1           5.8
N[C@@H]1CN1C=O with chloroform, ClC(Cl)Cl  6.1

22
C=CCOC#N and c1ccncc1, energy gained on contact 5.8 kcal/mol
C -1.17 -2.42 1.07
C -0.79 -2.54 -0.20
C -0.52 -1.35 -1.06
O 0.87 -1.47 -1.53
C 1.22 -0.52 -2.33
N 1.56 0.33 -3.04
H -1.39 -3.30 1.66
H -1.27 -1.45 1.55
H -0.69 -3.51 -0.67
H -0.62 -0.42 -0.51
H -1.16 -1.33 -1.94
C 0.95 2.13 -0.27
C 1.57 1.21 0.56
C 0.83 0.66 1.61
N -0.44 0.96 1.86
C -1.02 1.87 1.06
C -0.37 2.47 -0.01
H 1.49 2.56 -1.11
H 2.59 0.91 0.40
H 1.28 -0.08 2.26
H -2.05 2.11 1.28
H -0.89 3.19 -0.63

17
N[C@@H]1CN1C=O and ClC(Cl)Cl, energy gained on contact 6.1 kcal/mol
N 0.58 2.68 -1.32
C 0.25 1.54 -0.56
C 0.35 1.54 0.92
N 1.31 0.77 0.14
C 1.26 -0.61 0.18
O 0.99 -1.26 1.17
H 1.34 3.20 -0.90
H 0.84 2.44 -2.26
H -0.54 0.94 -0.99
H 0.76 2.41 1.41
H -0.37 0.97 1.49
H 1.53 -1.08 -0.77
Cl -0.86 -3.25 -1.13
C -1.58 -2.70 0.38
Cl -2.70 -3.89 1.02
Cl -2.38 -1.14 0.15
H -0.77 -2.55 1.09